# Conformers of CC(=O)Nc1c(O)nsc1C(=O)N[C@H]1CCCCC[C@@H]2CCC[C@H]21, calculated (isolated molecules, atoms numbered as in the SMILES, hydrogens last, machine-learned potential, ±0.4 kJ/mol)

{"conformer": "1", "shape": "C1-C2-N4-C5 -178°; C2-N4-C5-C6 -6°; C5-C6-O7-H29 4°; S9-C10-C11-O12 -178°; C10-C11-N13-C14 179°; hydrogen bond N4-H···O12 1.83 Å; hydrogen bond O7-H···O3 1.60 Å", "delta_e_kj_per_mol": 0.0}
{"conformer": "2", "shape": "C1-C2-N4-C5 175°; C2-N4-C5-C6 20°; C5-C6-O7-H29 -14°; S9-C10-C11-O12 163°; C10-C11-N13-C14 176°; hydrogen bond N4-H···O12 1.88 Å; hydrogen bond O7-H···O3 1.62 Å", "delta_e_kj_per_mol": 5.2}
{"conformer": "3", "shape": "C1-C2-N4-C5 179°; C2-N4-C5-C6 8°; C5-C6-O7-H29 -6°; S9-C10-C11-O12 173°; C10-C11-N13-C14 175°; hydrogen bond N4-H···O12 1.84 Å; hydrogen bond O7-H···O3 1.60 Å", "delta_e_kj_per_mol": 7.4}
{"conformer": "4", "shape": "C1-C2-N4-C5 177°; C2-N4-C5-C6 14°; C5-C6-O7-H29 -11°; S9-C10-C11-O12 170°; C10-C11-N13-C14 -179°; hydrogen bond N4-H···O12 1.85 Å; hydrogen bond O7-H···O3 1.61 Å", "delta_e_kj_per_mol": 10.6}
{"conformer": "5", "shape": "C1-C2-N4-C5 -175°; C2-N4-C5-C6 -18°; C5-C6-O7-H29 13°; S9-C10-C11-O12 -168°; C10-C11-N13-C14 177°; hydrogen bond N4-H···O12 1.86 Å; hydrogen bond O7-H···O3 1.62 Å", "delta_e_kj_per_mol": 13.4}